# Computed bond dissociation enthalpies (gas phase, 298.15 K, machine-learned potential, ±0.02 eV)

## CC(C)(C)C1(C(=O)Nc2nnco2)NC1B(O)O

bond: radicals formed; bond dissociation enthalpy (eV)
B-O: CC(C)(C)C1(C(=O)Nc2nnco2)NC1[B]O + hydroxyl radical, [OH]; 6.530
C-H: CC(C)(C)C1(C(=O)Nc2nn[c]o2)NC1B(O)O + hydrogen atom, [H]; 5.280
C-N: CC(C)(C)C1(C([NH])=O)NC1B(O)O + [c]1nnco1; 5.080
O-H: CC(C)(C)C1(C(=O)Nc2nnco2)NC1B([O])O + hydrogen atom, [H]; 5.061
C-B: CC(C)(C)C1(C(=O)Nc2nnco2)[CH]N1 + O[B]O; 4.646
C-H: [CH2]C(C)(C)C1(C(=O)Nc2nnco2)NC1B(O)O + hydrogen atom, [H]; 4.398
N-H: CC(C)(C)C1(C(=O)[N]c2nnco2)NC1B(O)O + hydrogen atom, [H]; 4.204
C-H: CC(C)(C)C1(C(=O)Nc2nnco2)N[C]1B(O)O + hydrogen atom, [H]; 4.105
N-H: CC(C)(C)C1(C(=O)Nc2nnco2)[N]C1B(O)O + hydrogen atom, [H]; 4.016
C-C: CC(C)(C)[C]1NC1B(O)O + O=[C]Nc1nnco1; 3.911
C-C: tert-butyl radical, C[C](C)C + O=C(Nc1nnco1)[C]1NC1B(O)O; 3.685
C-C: methyl radical, [CH3] + C[C](C)C1(C(=O)Nc2nnco2)NC1B(O)O; 3.471
C-N: CC(C)(C)C1([C]=O)NC1B(O)O + [NH]c1nnco1; 3.379

## CC(C)(C)C1(C)CC1

C-H: CC(C)(C)C1(C)[CH]C1 + hydrogen atom, [H]; 4.684
C-H: [CH2]C(C)(C)C1(C)CC1 + hydrogen atom, [H]; 4.401
C-H: [CH2]C1(C(C)(C)C)CC1 + hydrogen atom, [H]; 4.279
C-C: CC(C)(C)[C]1CC1 + methyl radical, [CH3]; 4.086
C-C: tert-butyl radical, C[C](C)C + C[C]1CC1; 3.952
C-C: methyl radical, [CH3] + C[C](C)C1(C)CC1; 3.671